Heats of reaction (calculated, isolated molecules, 298.15 K, ±0.5 to 1.1 kcal/mol)

reaction: type, reaction enthalpy (kcal/mol), ΔG (kcal/mol)
- NC(=O)C1CCCC(Cc2ccccc2)N1 + nitric acid (O[N+](=O)[O-]) → NC(=O)C1CCCC(Cc2ccccc2[N+](=O)[O-])N1 + water (O): nitration of the aromatic ring with nitric acid, -27.6, -25.6
- NC(=O)C1CCCC(Cc2ccccc2)N1 + chlorine (ClCl) → NC(=O)C1CCCC(Cc2cccc(Cl)c2)N1 + hydrogen chloride (Cl): chlorination of the aromatic ring, -29.4, -28.6
- NC(=O)C1CCCC(Cc2ccccc2)N1 + chlorine (ClCl) → NC(=O)C1CCCC(Cc2ccc(Cl)cc2)N1 + hydrogen chloride (Cl): chlorination of the aromatic ring, -28.3, -27.6
- NC(=O)C1CCCC(Cc2ccccc2)N1 + chlorine (ClCl) → NC(=O)C1CCCC(C(Cl)c2ccccc2)N1 + hydrogen chloride (Cl): chlorination of a saturated carbon, -29.6, -29.0
- c1ccc(C2CCC(c3ccccc3)CC2)cc1 + chlorine (ClCl) → Clc1cccc(C2CCC(c3ccccc3)CC2)c1 + hydrogen chloride (Cl): chlorination of the aromatic ring, -29.8, -29.5
- c1ccc(C2CCC(c3ccccc3)CC2)cc1 + chlorine (ClCl) → Clc1ccc(C2CCC(c3ccccc3)CC2)cc1 + hydrogen chloride (Cl): chlorination of the aromatic ring, -29.6, -29.2
- c1ccc(C2CCC(c3ccccc3)CC2)cc1 + nitric acid (O[N+](=O)[O-]) → O=[N+]([O-])c1cccc(C2CCC(c3ccccc3)CC2)c1 + water (O): nitration of the aromatic ring with nitric acid, -31.3, -29.9
- c1ccc(C2CCC(c3ccccc3)CC2)cc1 + nitric acid (O[N+](=O)[O-]) → O=[N+]([O-])c1ccccc1C1CCC(c2ccccc2)CC1 + water (O): nitration of the aromatic ring with nitric acid, -27.9, -26.5
- N#CC1COC(C2CC2)C1 + hydrogen ([H][H]) → CC(C)C1CC(C#N)CO1: opening of the three-membered ring with hydrogen, -38.1, -29.9
- N#CC1COC(C2CC2)C1 + water (O) → NC(=O)C1COC(C2CC2)C1: addition of water to the C≡N bond, -19.0, -7.2
- N#CC1COC(C2CC2)C1 + hydrogen ([H][H]) → CCCC1CC(C#N)CO1: opening of the three-membered ring with hydrogen, -35.8, -28.6
- N#CC1COC(C2CC2)C1 + methane (C) → hydrogen cyanide (C#N) + CC1COC(C2CC2)C1: exchange of groups with methane, 8.6, 8.2
- ClCc1ccncc1 + chlorine (ClCl) → ClCc1ccncc1Cl + hydrogen chloride (Cl): chlorination of the aromatic ring, -28.4, -27.7
- ClCc1ccncc1 + nitric acid (O[N+](=O)[O-]) → O=[N+]([O-])c1cnccc1CCl + water (O): nitration of the aromatic ring with nitric acid, -25.2, -23.5
- ClCc1ccncc1 + water (O) → OCc1ccncc1 + hydrogen chloride (Cl): exchange of chlorine for hydroxyl, 5.2, 5.7
- ClCc1ccncc1 + nitric acid (O[N+](=O)[O-]) → O=[N+]([O-])c1cc(CCl)ccn1 + water (O): nitration of the aromatic ring with nitric acid, -28.1, -26.6
- Cc1occc1O + chlorine (ClCl) → Cc1occ(Cl)c1O + hydrogen chloride (Cl): chlorination of the aromatic ring, -27.5, -26.4
- Cc1occc1O + nitric acid (O[N+](=O)[O-]) → Cc1oc([N+](=O)[O-])cc1O + water (O): nitration of the aromatic ring with nitric acid, -26.7, -25.0
- Cc1occc1O + chlorine (ClCl) → Oc1ccoc1CCl + hydrogen chloride (Cl): chlorination of a saturated carbon, -26.5, -25.6
- Cc1occc1O + nitric acid (O[N+](=O)[O-]) → Cc1occ([N+](=O)[O-])c1O + water (O): nitration of the aromatic ring with nitric acid, -31.4, -28.8
- CSN1CCC(N(C)C)C1 + chlorine (ClCl) → CSN1CCC(Cl)(N(C)C)C1 + hydrogen chloride (Cl): chlorination of a saturated carbon, -36.8, -35.9
- CSN1CCC(N(C)C)C1 + chlorine (ClCl) → CSN1CC(N(C)C)CC1Cl + hydrogen chloride (Cl): chlorination of a saturated carbon, -37.0, -36.0
- C=CC(=C=O)CCCl + chlorine (ClCl) → C=CC(=C=O)C(Cl)CCl + hydrogen chloride (Cl): chlorination of a saturated carbon, -28.2, -27.2
- C=CC(=C=O)CCCl + ethylene (C=C) → O=C1CCCC=C1CCCl: Diels-Alder reaction with ethylene, -51.7, -37.5
- C=CC(=C=O)CCCl + hydrogen chloride (Cl) → CC(Cl)C(=C=O)CCCl: addition of hydrogen chloride to the C=C bond, -13.8, -3.0
- C=CC(=C=O)CCCl → C=CC(=C=O)C=C + hydrogen chloride (Cl): loss of hydrogen chloride, 13.5, 2.8
- c1cncc(OCC2CCCN2)c1 + methane (C) → CC1CCCN1 + 3-methoxypyridine (COc1cccnc1): exchange of groups with methane, 6.3, 4.0
- c1cncc(OCC2CCCN2)c1 + chlorine (ClCl) → Clc1ccc(OCC2CCCN2)cn1 + hydrogen chloride (Cl): chlorination of the aromatic ring, -30.4, -29.7
- c1cncc(OCC2CCCN2)c1 + nitric acid (O[N+](=O)[O-]) → O=[N+]([O-])c1ncccc1OCC1CCCN1 + water (O): nitration of the aromatic ring with nitric acid, -26.1, -24.8
- c1cncc(OCC2CCCN2)c1 + chlorine (ClCl) → ClC1CNC(COc2cccnc2)C1 + hydrogen chloride (Cl): chlorination of a saturated carbon, -30.6, -29.2